**Bond dissociation enthalpy by substituent, calculated (gas phase, 298.15 K, from a machine-learned potential, ±3 kJ/mol)**

| substituent | molecule | product | bond dissociation enthalpy (kJ/mol) |
| --- | --- | --- | --- |
| bromo | O=C(OCBr)OCOc1ccccc1 | O=[C]OCOc1ccccc1 + [O]CBr | 411.2 |
| methylthio | CSCOC(=O)OCOc1ccccc1 | CSC[O] + O=[C]OCOc1ccccc1 | 412.6 |
| hydroxymethyl | O=C(OCCO)OCOc1ccccc1 | O=[C]OCOc1ccccc1 + [O]CCO | 422.4 |
| acetyl | CC(=O)COC(=O)OCOc1ccccc1 | CC(=O)C[O] + O=[C]OCOc1ccccc1 | 423.0 |
| ethyl | CCCOC(=O)OCOc1ccccc1 | CCC[O] + O=[C]OCOc1ccccc1 | 426.7 |
| H | COC(=O)OCOc1ccccc1 | C[O] + O=[C]OCOc1ccccc1 | 428.6 |

| substituent | molecule | product | bond dissociation enthalpy (kJ/mol) |
| --- | --- | --- | --- |
| isopropyl | CC(=O)OC(NC(=O)c1ccccc1)C(C)C | CC(=O)OC(NC(=O)c1[c]cccc1)C(C)C + [H] | 464.1 |
| hydroxy | CC(=O)OC(O)NC(=O)c1ccccc1 | CC(=O)OC(O)NC(=O)c1[c]cccc1 + [H] | 464.6 |
| acetamido | CC(=O)NC(NC(=O)c1ccccc1)OC(C)=O | CC(=O)NC(NC(=O)c1[c]cccc1)OC(C)=O + [H] | 464.9 |
| vinyl | C=CC(NC(=O)c1ccccc1)OC(C)=O | C=CC(NC(=O)c1[c]cccc1)OC(C)=O + [H] | 465.1 |
| nitro | CC(=O)OC(NC(=O)c1ccccc1)[N+](=O)[O-] | CC(=O)OC(NC(=O)c1[c]cccc1)[N+](=O)[O-] + [H] | 465.5 |
| fluoro | CC(=O)OC(F)NC(=O)c1ccccc1 | CC(=O)OC(F)NC(=O)c1[c]cccc1 + [H] | 465.7 |
| carbamoyl | CC(=O)OC(NC(=O)c1ccccc1)C(N)=O | CC(=O)OC(NC(=O)c1[c]cccc1)C(N)=O + [H] | 465.8 |
| methylsulfonyl | CC(=O)OC(NC(=O)c1ccccc1)S(C)(=O)=O | CC(=O)OC(NC(=O)c1[c]cccc1)S(C)(=O)=O + [H] | 466.0 |

| substituent | molecule | product | bond dissociation enthalpy (kJ/mol) |
| --- | --- | --- | --- |
| aminomethyl | CSCS(=O)(=O)NCCN | CSCS(=O)(=O)[N]CCN + [H] | 421.3 |
| methyl | CCNS(=O)(=O)CSC | CC[N]S(=O)(=O)CSC + [H] | 424.4 |
| mercapto | CSCS(=O)(=O)NCS | CSCS(=O)(=O)[N]CS + [H] | 425.4 |
| tert-butyl | CSCS(=O)(=O)NCC(C)(C)C | CSCS(=O)(=O)[N]CC(C)(C)C + [H] | 426.3 |
| carbamoyl | CSCS(=O)(=O)NCC(N)=O | CSCS(=O)(=O)[N]CC(N)=O + [H] | 429.6 |
| benzyl | CSCS(=O)(=O)NCCc1ccccc1 | CSCS(=O)(=O)[N]CCc1ccccc1 + [H] | 430.7 |
| carboxy | CSCS(=O)(=O)NCC(=O)O | CSCS(=O)(=O)[N]CC(=O)O + [H] | 445.3 |
| nitro | CSCS(=O)(=O)NC[N+](=O)[O-] | CSCS(=O)(=O)[N]C[N+](=O)[O-] + [H] | 445.7 |